**Computed proton affinities (isolated molecules, 298.15 K, ±0.02 eV)**

CCc1c[nH]c(Cl)n1:

ion formed: atom; proton affinity (eV)
CCc1c[nH]c(Cl)[nH+]1: N; 9.724

CC#CC1NC1C1CCC1:

CC#CC1[NH2+]C1C1CCC1: N; 9.751

CN(C)c1nc(-c2ccccc2)co1:

CN(C)c1[nH+]c(-c2ccccc2)co1: N; 9.980
C[NH+](C)c1nc(-c2ccccc2)co1: N; 9.142

CC(CBr)OC(=O)CC(=O)O:

CC(CBr)OC(=[OH+])CC(=O)O: O; 9.017

COc1cc(C(N)=O)no1:

COc1cc(C(N)=[OH+])no1: O; 9.004
COc1cc(C(N)=O)[nH+]o1: N; 8.992
C[OH+]c1cc(C(N)=O)no1: O; 7.183

O=C(CCF)CC(O)B(O)O:

OB(O)C(O)CC(=[OH+])CCF: O; 8.945

CC=CC=CSC:

CC=CC=C[SH+]C: S; 8.849

C#CCSCc1ccccc1:

C#CC[SH+]Cc1ccccc1: S; 8.768

ONc1c(B(O)O)c2cnccc2c2[nH]nnc12:

ONc1c(B(O)O)c2c[nH+]ccc2c2[nH]nnc12: N; 9.947
ONc1c(B(O)O)c2cnccc2c2[nH]n[nH+]c12: N; 9.537
O[NH2+]c1c(B(O)O)c2cnccc2c2[nH]nnc12: N; 9.316
ONc1c(B(O)O)c2cnccc2c2[nH][nH+]nc12: N; 8.780

ONC1CCCCCNC1Br:

ONC1CCCCC[NH2+]C1Br: N; 9.461
O[NH2+]C1CCCCCNC1Br: N; 9.313

CN=C(CC(=O)O)OC:

C[NH+]=C(CC(=O)O)OC: N; 9.868

O=CCO[SiH2]Oc1ccccc1:

O=CCO[SiH2][OH+]c1ccccc1: O; 8.768
[OH+]=CCO[SiH2]Oc1ccccc1: O; 8.544
O=CC[OH+][SiH2]Oc1ccccc1: O; 8.429